Computed tautomers (gas phase, 298.15 K, machine-learned potential, ±3 kJ/mol):

tautomer A	tautomer B	ΔH (A to B) (kJ/mol)	ΔG (A to B) (kJ/mol)
CC(=O)Nc1ccc2cc(S)oc2c1	CC(O)=Nc1ccc2cc(S)oc2c1	44.5	47.0
CC(=O)Nc1ccc2cc(S)oc2c1	C=C(O)Nc1ccc2cc(S)oc2c1	101.7	104.4
CC(=O)Nc1ccc2cc(S)oc2c1	CC(=O)Nc1ccc2c(c1)OC(=S)C2	1.3	3.3
CC(=O)Nc1ccc2cc([N+](=O)[O-])oc2c1	CC(O)=Nc1ccc2cc([N+](=O)[O-])oc2c1	41.5	43.3
CC(=O)Nc1ccc2cc([N+](=O)[O-])oc2c1	C=C(O)Nc1ccc2cc([N+](=O)[O-])oc2c1	100.1	102.5
CC(=O)Nc1ccc2ccoc2c1	CC(O)=Nc1ccc2ccoc2c1	42.2	44.0
CC(=O)Nc1ccc2ccoc2c1	C=C(O)Nc1ccc2ccoc2c1	102.0	104.5